**Bond strengths of CCC(C)CSC (computed, gas phase, 298.15 K, machine-learned potential, ±0.019 eV)**

bond: radicals formed; bond dissociation enthalpy (eV)
C-S: CCC(C)C[S] + [CH3] (methyl radical); 3.158
C-S: [CH2]C(C)CC + C[S]; 3.167
C-C: C[CH]CC + [CH2]SC; 3.468
C-C: [CH2]C (ethyl radical) + C[CH]CSC; 3.711
C-C: CC[CH]CSC + [CH3] (methyl radical); 3.764
C-C: [CH3] (methyl radical) + [CH2]C(C)CSC; 3.872
C-H: CCC(C)[CH]SC + [H] (hydrogen atom); 4.009
C-H: [CH2]SCC(C)CC + [H] (hydrogen atom); 4.047
C-H: CC[C](C)CSC + [H] (hydrogen atom); 4.137
C-H: C[CH]C(C)CSC + [H] (hydrogen atom); 4.287
C-H: [CH2]CC(C)CSC + [H] (hydrogen atom); 4.370
C-H: [CH2]C(CC)CSC + [H] (hydrogen atom); 4.399